**Geometry and vibrations (computed, gas phase, Å, at the energy minimum)**

**CC(C)(C)c1c[nH]c2cc(O)ccc12, C12H15NO**

Frequencies (harmonic, cm-1): 66, 85, 143, 166, 217, 232, 256, 291, 299, 304, 306, 310, 336, 359, 385, 408, 434, 483, 486, 523, 583, 633, 645, 651, 764, 769, 799, 806, 817, 846, 850, 944, 945, 952, 960, 971, 1032, 1053, 1057, 1113, 1151, 1169, 1207, 1225, 1246, 1250, 1282, 1307, 1346, 1363, 1382, 1398, 1398, 1426, 1445, 1484, 1490, 1491, 1496, 1508, 1509, 1525, 1553, 1601, 1635, 1684, 3026, 3028, 3032, 3102, 3103, 3106, 3108, 3119, 3122, 3166, 3200, 3202, 3265, 3694, 3851
Zero-point energy: 154.4 kcal/mol
Entropy at 298.15 K (vibrations below 60 cm^-1 counted as 60): 462.9 J/(mol K)
Rotational constants (GHz): 1.525, 0.438, 0.367

29
CC(C)(C)c1c[nH]c2cc(O)ccc12
H 0.8355 2.4850 -2.3599
C 0.7856 1.9648 -1.4017
H -0.5086 -1.8391 3.7107
N 1.2356 -1.5692 1.4744
H -0.3298 -1.0431 -2.6959
C -0.7876 -1.1973 2.8873
C 1.6600 -1.1110 0.2421
H 2.1786 0.6066 -3.2873
H -1.3090 0.2738 -2.0557
H 1.7396 -2.2050 2.0612
C 0.7317 -0.2613 -0.2917
H 2.6040 -1.4364 -0.1576
C -0.3511 0.0314 -2.5135
H -3.3219 0.8477 1.9181
H 1.6307 2.2832 -0.7914
C -0.3409 -0.1881 0.6760
C 2.1246 0.0900 -2.3286
H -0.1273 2.2737 -0.8948
O -2.7800 -0.6813 4.0175
H 2.9905 0.3886 -1.7363
C -1.5656 0.4903 0.7470
C 0.8212 0.4482 -1.6189
C -1.9852 -0.5106 2.9162
H -3.5728 -0.1532 3.9083
C 0.0156 -1.0201 1.7613
H 2.1876 -0.9819 -2.5196
H -1.8933 1.1409 -0.0508
H -0.2934 0.5467 -3.4739
C -2.3741 0.3270 1.8577

**CS[C@@]12CCCC[C@@]13CC[C@@H]([C@H](C)C=O)C[C@@H]3CC2, C17H28OS**

Frequencies (harmonic, cm-1): 26, 50, 57, 76, 86, 131, 151, 165, 188, 195, 200, 225, 259, 262, 283, 302, 313, 328, 350, 359, 365, 384, 427, 442, 463, 475, 494, 526, 542, 557, 604, 646, 675, 720, 747, 803, 819, 830, 837, 870, 878, 889, 899, 928, 936, 951, 963, 972, 977, 982, 989, 1007, 1016, 1036, 1043, 1057, 1085, 1087, 1091, 1101, 1123, 1146, 1154, 1159, 1168, 1182, 1198, 1211, 1231, 1243, 1254, 1266, 1273, 1291, 1295, 1307, 1316, 1324, 1329, 1336, 1356, 1361, 1370, 1372, 1374, 1380, 1382, 1387, 1398, 1401, 1407, 1418, 1424, 1473, 1482, 1485, 1488, 1494, 1495, 1501, 1502, 1505, 1506, 1512, 1518, 1529, 1779, 2875, 2998, 3025, 3027, 3028, 3029, 3033, 3041, 3043, 3044, 3047, 3051, 3052, 3062, 3068, 3072, 3075, 3078, 3084, 3086, 3089, 3096, 3106, 3110, 3114, 3131, 3132, 3141
Zero-point energy: 265.8 kcal/mol
Entropy at 298.15 K (vibrations below 60 cm^-1 counted as 60): 580.0 J/(mol K)
Rotational constants (GHz): 0.548, 0.254, 0.224

47
CS[C@@]12CCCC[C@@]13CC[C@@H]([C@H](C)C=O)C[C@@H]3CC2
C 2.6325 1.4867 -0.3266
C 1.8565 0.5975 -2.5319
H -2.1716 -0.0997 -1.6234
H 1.9594 3.0772 2.5118
H -0.1439 -0.1963 -2.5369
C 2.6387 1.6995 -1.8365
H -0.1762 -3.1869 -0.5802
H -4.2436 -2.4266 0.8254
H 3.2205 0.5955 -0.0900
H -2.5272 -2.3820 -0.9268
H -2.3949 -4.3055 0.6962
C -2.1143 -0.3017 -0.5506
H 2.3927 1.9426 3.7936
C -2.0692 -2.2031 1.1436
C -1.8270 -3.6924 1.3987
C 0.4349 0.5426 -1.9857
H 2.1952 2.6670 -2.0857
H -0.7743 -3.9423 1.2914
C -3.5081 -1.9165 1.4822
C 2.3965 2.1019 2.7176
H 0.6251 3.1685 -0.6693
H 1.8289 0.7691 -3.6092
H 3.4230 2.0731 2.3620
C 0.6855 -1.2436 -0.2186
C -1.8216 -1.7983 -0.3239
H 3.6704 1.7288 -2.1902
H -0.0432 1.5044 -2.1845
C 1.2335 1.2990 0.2660
C 0.3705 0.2333 -0.4733
H -0.9925 0.2753 1.1492
H 1.6555 -1.5239 -0.6348
C 0.3325 2.5596 0.1870
H 2.3587 -0.3616 -2.3795
S 1.4058 0.7690 2.0235
H 0.4572 3.1840 1.0693
C -0.4060 -2.1462 -0.8085
H -1.5536 2.3962 -0.9142
H -1.7732 2.4467 0.8245
H -1.4558 -1.6141 1.8254
C -1.0260 0.5402 0.0907
H 0.7537 -1.4192 0.8568
H 3.1248 2.3281 0.1644
C -1.1288 2.0649 0.0344
H -3.0891 -0.0362 -0.1330
H -0.3939 -2.0774 -1.8977
H -2.1295 -3.9627 2.4098
O -3.8883 -1.2144 2.3875

**CS[C@@]12CCCC[C@@]13CC[C@@H]([C@H](C)C=O)C[C@H]3CC2, C17H28OS**

Frequencies (harmonic, cm-1): 34, 57, 70, 108, 116, 129, 159, 176, 188, 204, 219, 221, 232, 257, 268, 297, 308, 319, 334, 343, 363, 395, 402, 446, 476, 495, 515, 540, 564, 599, 624, 630, 674, 726, 751, 758, 804, 836, 856, 872, 890, 892, 904, 929, 934, 942, 961, 975, 978, 981, 986, 1007, 1024, 1040, 1055, 1058, 1073, 1082, 1093, 1100, 1124, 1142, 1153, 1167, 1170, 1183, 1205, 1208, 1226, 1238, 1248, 1269, 1275, 1291, 1296, 1306, 1310, 1332, 1336, 1339, 1355, 1357, 1367, 1372, 1375, 1381, 1384, 1386, 1391, 1394, 1400, 1413, 1436, 1472, 1483, 1488, 1490, 1493, 1497, 1501, 1501, 1503, 1508, 1512, 1517, 1518, 1777, 2897, 2991, 3001, 3008, 3023, 3026, 3029, 3029, 3033, 3039, 3044, 3045, 3047, 3051, 3059, 3067, 3072, 3075, 3077, 3085, 3089, 3094, 3100, 3111, 3127, 3130, 3137, 3140
Zero-point energy: 265.9 kcal/mol
Entropy at 298.15 K (vibrations below 60 cm^-1 counted as 60): 573.2 J/(mol K)
Rotational constants (GHz): 0.584, 0.234, 0.218

47
CS[C@@]12CCCC[C@@]13CC[C@@H]([C@H](C)C=O)C[C@H]3CC2
H 0.8676 3.6420 -0.3106
H -1.9111 -1.6629 0.6284
H 1.9293 -0.6394 -2.2964
H -1.0317 -1.5065 2.7031
C -0.8281 -1.7856 0.5813
H 0.5227 0.2180 3.0619
H -0.3891 3.0077 2.0232
H 0.8255 -0.9838 -0.5121
H 0.5807 2.6507 -2.8366
H 3.5727 -0.0316 -2.0601
H 2.5142 -1.8927 1.2614
C 0.4018 -0.0877 2.0190
H 0.2439 0.9374 -3.0047
H -0.7600 -3.7238 3.4547
S 2.1049 1.2720 -0.7971
C -0.4463 0.9361 1.2765
C 0.2999 1.6327 -0.9714
C -0.2184 -1.4869 1.9692
C 0.1087 2.8881 -0.1058
H 2.6093 -3.5686 1.8148
H -0.6240 -1.1832 -1.4840
H -2.0993 0.0275 -2.6099
H 1.2067 -2.2268 3.3718
C -0.6100 0.5956 -0.2370
H -2.4055 1.7983 -0.1462
C -1.5138 2.0921 -2.7102
C 2.5372 0.2597 -2.2260
C 0.8009 -2.5589 2.4069
H 1.3978 -0.0954 1.5744
H -0.6593 -2.8297 0.3101
H 1.1832 2.3093 1.6768
C -0.0341 1.8353 -2.4482
C -2.0835 0.8657 -0.6175
H -2.6999 0.0812 -0.1733
O 0.2547 -4.8989 2.1832
H 1.5627 -3.1581 0.4728
H -1.6786 2.1678 -3.7860
C 0.0486 -3.8299 2.7049
H -0.8647 3.3289 -0.3215
C -0.2587 -0.8722 -0.5024
C 0.1488 2.3609 1.3312
H -1.8217 3.0469 -2.2773
H -3.4108 1.1439 -2.2863
H -1.4425 0.9343 1.7306
C 1.9396 -2.8018 1.4301
H 2.4775 0.8232 -3.1531
C -2.3477 0.9693 -2.1125

**CS[C@@]12CCCC[C@]13CC[C@@H]([C@@H](C)C=O)C[C@@H]3CC2, C17H28OS**

Frequencies (harmonic, cm-1): 40, 53, 63, 86, 104, 142, 160, 175, 185, 198, 206, 221, 231, 240, 279, 285, 317, 331, 344, 364, 375, 402, 418, 436, 463, 501, 514, 522, 586, 588, 636, 672, 686, 698, 747, 794, 803, 814, 850, 852, 859, 868, 903, 924, 929, 949, 954, 971, 973, 981, 986, 1000, 1019, 1040, 1043, 1074, 1078, 1086, 1097, 1105, 1114, 1135, 1151, 1160, 1173, 1188, 1198, 1208, 1220, 1246, 1253, 1267, 1279, 1293, 1296, 1304, 1315, 1316, 1326, 1344, 1351, 1357, 1361, 1369, 1371, 1378, 1386, 1390, 1396, 1401, 1410, 1420, 1437, 1474, 1481, 1485, 1485, 1489, 1494, 1497, 1500, 1507, 1508, 1513, 1514, 1522, 1779, 2894, 2985, 2993, 3018, 3027, 3034, 3037, 3040, 3042, 3042, 3044, 3050, 3054, 3057, 3062, 3063, 3070, 3076, 3077, 3086, 3092, 3094, 3111, 3114, 3123, 3131, 3137, 3139
Zero-point energy: 265.9 kcal/mol
Entropy at 298.15 K (vibrations below 60 cm^-1 counted as 60): 576.4 J/(mol K)
Rotational constants (GHz): 0.745, 0.203, 0.183

47
CS[C@@]12CCCC[C@]13CC[C@@H]([C@@H](C)C=O)C[C@@H]3CC2
H 1.2839 4.2368 0.6919
S -0.3099 2.0503 -2.4638
H 1.9349 0.4880 -2.8681
H 2.5319 0.0090 -1.2945
H -1.5769 1.0979 1.2955
H 1.6804 2.4206 -3.7899
C 1.6437 2.5055 -0.5459
C -0.5556 -0.5431 -0.9317
H 0.2320 2.5332 2.0186
H 1.3097 0.8447 1.6278
H -2.9842 -2.8153 1.7638
C -0.8761 -3.2946 1.8462
H -2.1237 -2.0622 3.1146
H 2.3414 2.0724 0.1750
C -1.1684 -1.6677 -0.1009
C 0.8227 3.0132 -3.4762
C -2.2034 -2.9617 2.5068
C -1.0000 1.5953 0.5130
H 2.2573 3.0240 -1.2842
H 0.1389 4.0301 -0.6212
C 0.6993 3.4941 0.1462
C 0.9247 0.0507 0.9915
H 1.7960 -0.4305 0.5441
H -1.4572 -2.4902 -0.7623
H 1.1250 -1.8564 -1.4475
C -0.2466 -2.1679 1.0067
H -0.6454 -0.5370 2.3582
H 0.6521 -2.5930 0.5423
H -1.7147 1.9145 -0.2466
H 0.8908 -1.3344 2.6377
C 0.0090 0.6317 -0.1129
C -0.2923 2.8237 1.1059
H 0.2820 -1.1987 -2.8347
H -2.0927 -1.2981 0.3511
C 0.6353 -0.9619 -1.8331
C 1.6233 0.2314 -1.8571
O -1.9838 -5.1830 0.8282
H -1.3445 -0.1527 -1.5772
H -2.5214 -3.7815 3.1476
H -1.0413 3.5557 1.4119
C -0.9821 -4.5291 0.9866
H 1.1616 3.9114 -2.9642
H 0.2591 3.3043 -4.3596
C 0.2122 -0.9883 1.8541
H -0.0430 -4.8160 0.4733
C 0.8537 1.3730 -1.1852
H -0.1373 -3.5486 2.6183

**C=C[C@@H](C#N)O/C=C/c1ccc(OC)cc1, C13H13NO2**

Frequencies (harmonic, cm-1): 22, 34, 54, 74, 98, 108, 137, 174, 180, 209, 258, 263, 273, 293, 378, 402, 416, 422, 464, 510, 530, 558, 600, 633, 651, 675, 728, 797, 813, 822, 852, 885, 908, 946, 955, 971, 973, 996, 1008, 1029, 1030, 1082, 1127, 1136, 1180, 1183, 1198, 1213, 1253, 1289, 1319, 1322, 1336, 1337, 1355, 1365, 1376, 1450, 1458, 1480, 1507, 1518, 1555, 1622, 1663, 1696, 1700, 2294, 3014, 3021, 3089, 3157, 3159, 3175, 3182, 3183, 3188, 3207, 3215, 3220, 3253
Zero-point energy: 144.7 kcal/mol
Entropy at 298.15 K (vibrations below 60 cm^-1 counted as 60): 526.3 J/(mol K)
Rotational constants (GHz): 1.946, 0.176, 0.171

29
C=C[C@@H](C#N)O/C=C/c1ccc(OC)cc1
C -1.1946 1.2448 -0.3947
H 1.2088 -5.4440 2.4559
H 1.8484 -5.3410 4.1883
H 2.0511 -2.1596 1.6390
H 1.8732 0.5478 -1.6131
C 1.1754 -2.7039 2.0095
C 0.6811 -3.5553 0.9092
N 0.3124 -4.2439 0.0574
C 1.5605 -3.5085 3.2166
H -2.2076 4.9125 -1.9063
H 1.8825 -2.9055 4.0552
C -1.5213 2.3301 -1.2040
C 0.0311 0.5923 -0.5083
C -0.6149 2.7724 -2.1637
C 1.5361 -4.8352 3.2873
H -2.9084 3.7928 -3.1018
C 0.9198 1.0454 -1.4917
H 1.1500 -1.2182 -0.0784
H 1.2980 2.4645 -3.0636
H -0.8103 -0.0848 2.0130
H -1.9287 0.8938 0.3178
O -0.8359 3.8132 -3.0100
C -0.0891 -0.7492 1.5610
C 0.6089 2.1181 -2.3070
H -2.0691 5.2625 -3.6429
H -2.4846 2.8015 -1.0875
O 0.1925 -1.7740 2.4204
C 0.4154 -0.5431 0.3406
C -2.0807 4.4743 -2.8979

**C=C[C@@H](C#N)O/C=C\c1ccc(OC)cc1, C13H13NO2**

Frequencies (harmonic, cm-1): 7, 26, 49, 64, 87, 100, 139, 154, 183, 230, 248, 254, 294, 309, 366, 411, 423, 428, 481, 525, 550, 571, 602, 640, 662, 711, 720, 753, 806, 826, 847, 849, 898, 923, 960, 973, 977, 996, 1014, 1030, 1047, 1083, 1129, 1135, 1140, 1183, 1201, 1213, 1224, 1282, 1292, 1320, 1339, 1340, 1356, 1372, 1442, 1458, 1461, 1480, 1506, 1518, 1555, 1620, 1661, 1699, 1712, 2293, 3013, 3022, 3090, 3156, 3158, 3166, 3176, 3186, 3188, 3207, 3214, 3236, 3252
Zero-point energy: 144.7 kcal/mol
Entropy at 298.15 K (vibrations below 60 cm^-1 counted as 60): 529.2 J/(mol K)
Rotational constants (GHz): 1.060, 0.219, 0.194

29
C=C[C@@H](C#N)O/C=C\c1ccc(OC)cc1
H -0.5604 -5.3817 -0.9077
C -2.6225 -2.3336 -2.2435
C -1.1518 -2.2664 -2.3526
H -1.4012 0.0013 -3.2323
C 2.1311 1.7725 4.1199
H -0.0219 3.6575 -0.8283
C 0.2544 2.8913 -0.1155
C 0.3810 0.5833 0.5114
H -2.1941 -4.5762 -1.2304
C 0.9650 0.9448 1.7232
H 2.5580 2.3226 4.9515
C 0.8344 3.2626 1.0813
C -0.4799 -3.4831 -1.7897
H 0.2084 -0.4612 0.3076
C 0.0125 1.5451 -0.4321
C 1.1938 2.2868 2.0123
H 2.8777 1.0872 3.7150
C -0.6139 1.2439 -1.7164
H 1.2665 1.2033 4.4655
H 0.6005 -3.4430 -1.8335
C -1.1148 -4.5344 -1.2821
H 1.0176 4.3005 1.3189
O -0.6479 -1.1375 -1.6610
H -0.8753 2.0976 -2.3280
O 1.7554 2.7429 3.1627
C -0.9209 0.0638 -2.2638
H -0.9079 -2.1737 -3.4167
N -3.7742 -2.3871 -2.1625
H 1.2305 0.1711 2.4267